## Computed conformers (isolated molecules, atoms numbered as in the SMILES, hydrogens last, machine-learned potential, ±0.1 kcal/mol)

### COC(=O)[C@H]1N[C@H]1C

conformer	shape	ΔE (kcal/mol)
1	C1-O2-C3-O4 0°; O2-C3-C5-N6 168°	0.00
2	C1-O2-C3-O4 1°; O2-C3-C5-N6 -9°	2.23
3	C1-O2-C3-O4 0°; O2-C3-C5-N6 161°	2.82
4	C1-O2-C3-O4 1°; O2-C3-C5-N6 57°	5.18
5	C1-O2-C3-O4 -174°; O2-C3-C5-N6 178°; hydrogen bond N6-H···O4 2.28 Å	7.04

### COC(=O)[C@H]1N[C@@H]1C

conformer	shape	ΔE (kcal/mol)
1	C1-O2-C3-O4 -1°; O2-C3-C5-N6 159°	0.00
2	C1-O2-C3-O4 1°; O2-C3-C5-N6 -23°	1.71
3	C1-O2-C3-O4 0°; O2-C3-C5-N6 140°	4.03
4	C1-O2-C3-O4 -2°; O2-C3-C5-N6 -39°	4.17
5	C1-O2-C3-O4 -175°; O2-C3-C5-N6 171°; hydrogen bond N6-H···O4 2.25 Å	7.36